**Bonds broken and formed, calculated (isolated molecules, 298.15 K, bond dissociation enthalpies in kJ/mol, ±1.9 kJ/mol)**

OC1COO1 + Cl (hydrogen chloride) -> OC1(Cl)COO1 + [H][H] (hydrogen); broken C-H in OC1COO1 407.6, Cl-H in Cl (hydrogen chloride) 431.1; formed C-Cl in OC1(Cl)COO1 350.1, H-H in [H][H] (hydrogen) 435.4; ΔH 838.7 - 785.5 = 53.2 kJ/mol

CCCC(=O)NCOC + Cl (hydrogen chloride) -> COCNC(=O)CC(C)Cl + [H][H] (hydrogen); broken C-H in CCCC(=O)NCOC 415.8, Cl-H in Cl (hydrogen chloride) 431.1; formed C-Cl in COCNC(=O)CC(C)Cl 358.1, H-H in [H][H] (hydrogen) 435.4; ΔH 846.9 - 793.5 = 53.4 kJ/mol